Conformers, computed (isolated molecules, atoms numbered as in the SMILES, hydrogens last, ±0.4 kJ/mol)

**NN[C@](Cl)(OCCCCO)c1nnc(Cl)nc1F**

conformer,shape,relative energy (kJ/mol)
1,H19-N1-N2-C3 78°; N1-N2-C3-Cl4 52°; N2-C3-O5-C6 -57°; C3-O5-C6-C7 -167°; O5-C6-C7-C8 -74°; hydrogen bond O10-H···O5 2.15 Å,0.0
2,H19-N1-N2-C3 93°; N1-N2-C3-Cl4 -172°; N2-C3-O5-C6 27°; C3-O5-C6-C7 69°; O5-C6-C7-C8 -164°,3.2
3,H19-N1-N2-C3 75°; N1-N2-C3-Cl4 62°; N2-C3-O5-C6 168°; C3-O5-C6-C7 167°; O5-C6-C7-C8 -65°,5.5
4,H19-N1-N2-C3 38°; N1-N2-C3-Cl4 -50°; N2-C3-O5-C6 54°; C3-O5-C6-C7 161°; O5-C6-C7-C8 179°,7.2
5,H19-N1-N2-C3 77°; N1-N2-C3-Cl4 61°; N2-C3-O5-C6 -179°; C3-O5-C6-C7 177°; O5-C6-C7-C8 -66°,10.6

**CC(C)(C)[C@H]1CC[C@H](OC(F)(F)F)C[C@H]1C(N)=O**

conformer,shape,relative energy (kJ/mol)
1,C1-C2-C5-C6 -176°; C7-C8-O9-C10 134°; C8-O9-C10-F11 -63°; C14-C15-C16-N17 -114°; C15-C16-N17-H37 7°; C2 on C5 equatorial; O9 on C8 equatorial; C16 on C15 axial,0.0
2,C1-C2-C5-C6 -53°; C7-C8-O9-C10 109°; C8-O9-C10-F11 -177°; C14-C15-C16-N17 -115°; C15-C16-N17-H37 6°; C2 on C5 equatorial; O9 on C8 equatorial; C16 on C15 axial,0.3
3,C1-C2-C5-C6 -177°; C7-C8-O9-C10 69°; C8-O9-C10-F11 163°; C14-C15-C16-N17 -114°; C15-C16-N17-H37 7°; C2 on C5 equatorial; O9 on C8 equatorial; C16 on C15 axial,4.3
4,C1-C2-C5-C6 69°; C7-C8-O9-C10 -40°; C8-O9-C10-F11 -48°; C14-C15-C16-N17 -112°; C15-C16-N17-H37 5°; C2 on C5 equatorial; O9 on C8 equatorial; C16 on C15 axial,12.6
5,C1-C2-C5-C6 -54°; C7-C8-O9-C10 -85°; C8-O9-C10-F11 47°; C14-C15-C16-N17 -112°; C15-C16-N17-H37 174°; C2 on C5 equatorial; O9 on C8 equatorial; C16 on C15 axial,13.2

**CC(C)(C)[C@H]1CC[C@H](OC(F)(F)F)C[C@@H]1C(N)=O**

conformer,shape,relative energy (kJ/mol)
1,C1-C2-C5-C6 49°; C7-C8-O9-C10 134°; C8-O9-C10-F11 -63°; C14-C15-C16-N17 109°; C15-C16-N17-H37 -171°; C2 on C5 equatorial; O9 on C8 equatorial; C16 on C15 equatorial,0.0
2,C1-C2-C5-C6 -72°; C7-C8-O9-C10 70°; C8-O9-C10-F11 165°; C14-C15-C16-N17 110°; C15-C16-N17-H37 -173°; C2 on C5 equatorial; O9 on C8 equatorial; C16 on C15 equatorial,3.6
3,C1-C2-C5-C6 50°; C7-C8-O9-C10 171°; C8-O9-C10-F11 -163°; C14-C15-C16-N17 108°; C15-C16-N17-H37 -7°; C2 on C5 equatorial; O9 on C8 equatorial; C16 on C15 equatorial,3.6
4,C1-C2-C5-C6 162°; C7-C8-O9-C10 135°; C8-O9-C10-F11 -63°; C14-C15-C16-N17 -57°; C15-C16-N17-H37 -13°; C2 on C5 equatorial; O9 on C8 equatorial; C16 on C15 equatorial,4.2
5,C1-C2-C5-C6 -72°; C7-C8-O9-C10 -84°; C8-O9-C10-F11 167°; C14-C15-C16-N17 109°; C15-C16-N17-H37 -172°; C2 on C5 equatorial; O9 on C8 equatorial; C16 on C15 equatorial,13.2

**CC(C)(C)[C@H]1CC[C@@H](OC(F)(F)F)C[C@H]1C(N)=O**

conformer,shape,relative energy (kJ/mol)
1,C1-C2-C5-C6 -53°; C7-C8-O9-C10 -106°; C8-O9-C10-F11 57°; C14-C15-C16-N17 53°; C15-C16-N17-H37 -175°; C2 on C5 equatorial; O9 on C8 axial; C16 on C15 axial; hydrogen bond N17-H···O9 1.91 Å,0.0
2,C1-C2-C5-C6 -41°; C7-C8-O9-C10 -111°; C8-O9-C10-F11 58°; C14-C15-C16-N17 -75°; C15-C16-N17-H37 12°; C2 on C5 equatorial; O9 on C8 axial; C16 on C15 axial,6.7
3,C1-C2-C5-C6 -40°; C7-C8-O9-C10 -62°; C8-O9-C10-F11 80°; C14-C15-C16-N17 -74°; C15-C16-N17-H37 169°; C2 on C5 equatorial; O9 on C8 axial; C16 on C15 axial,9.0
4,C1-C2-C5-C6 -86°; C7-C8-O9-C10 -105°; C8-O9-C10-F11 -63°; C14-C15-C16-N17 -150°; C15-C16-N17-H37 -9°; C2 on C5 axial; O9 on C8 equatorial; C16 on C15 equatorial,10.5
5,C1-C2-C5-C6 -166°; C7-C8-O9-C10 -107°; C8-O9-C10-F11 57°; C14-C15-C16-N17 -168°; C15-C16-N17-H37 173°; C2 on C5 axial; O9 on C8 equatorial; C16 on C15 equatorial,17.2

**CC(C)(C)[C@H]1CC[C@@H](OC(F)(F)F)C[C@@H]1C(N)=O**

conformer,shape,relative energy (kJ/mol)
1,C1-C2-C5-C6 49°; C7-C8-O9-C10 -137°; C8-O9-C10-F11 -57°; C14-C15-C16-N17 110°; C15-C16-N17-H37 -2°; C2 on C5 equatorial; O9 on C8 axial; C16 on C15 equatorial,0.0
2,C1-C2-C5-C6 -76°; C7-C8-O9-C10 -136°; C8-O9-C10-F11 64°; C14-C15-C16-N17 -60°; C15-C16-N17-H37 -172°; C2 on C5 equatorial; O9 on C8 axial; C16 on C15 equatorial,8.6
3,C1-C2-C5-C6 168°; C7-C8-O9-C10 -102°; C8-O9-C10-F11 178°; C14-C15-C16-N17 165°; C15-C16-N17-H37 3°,9.4
4,C1-C2-C5-C6 50°; C7-C8-O9-C10 -149°; C8-O9-C10-F11 -177°; C14-C15-C16-N17 164°; C15-C16-N17-H37 175°,10.3
5,C1-C2-C5-C6 45°; C7-C8-O9-C10 -172°; C8-O9-C10-F11 163°; C14-C15-C16-N17 -60°; C15-C16-N17-H37 -20°; C2 on C5 equatorial; O9 on C8 axial; C16 on C15 equatorial,11.4

**COC(=O)C1CCN(c2ccccc2)CC1**

conformer,shape,relative energy (kJ/mol)
1,C1-O2-C3-O4 -1°; O2-C3-C5-C6 -72°; C7-N8-C9-C10 -58°,0.0
2,C1-O2-C3-O4 1°; O2-C3-C5-C6 -175°; C7-N8-C9-C10 -59°,0.1
3,C1-O2-C3-O4 0°; O2-C3-C5-C6 61°; C7-N8-C9-C10 123°,2.9
4,C1-O2-C3-O4 -1°; O2-C3-C5-C6 -66°; C7-N8-C9-C10 12°,18.6